Bond dissociation enthalpies (calculated, isolated molecules, 298.15 K, from a machine-learned potential, ±0.5 kcal/mol)

**CCCC(=O)OCOC(F)(F)F**

bond	radicals formed	bond dissociation enthalpy (kcal/mol)
C-F	CCCC(=O)OCO[C](F)F + fluorine atom, [F]	128.0
C-H	[CH2]CCC(=O)OCOC(F)(F)F + hydrogen atom, [H]	101.8
C-H	CCCC(=O)O[CH]OC(F)(F)F + hydrogen atom, [H]	101.4
C-O	CCCC(=O)OC[O] + F[C](F)F	100.9
C-H	C[CH]CC(=O)OCOC(F)(F)F + hydrogen atom, [H]	99.5
C-O	[CH2]OC(=O)CCC + [O]C(F)(F)F	99.0
C-O	CCC[C]=O + [O]COC(F)(F)F	97.1
C-C	[CH2]CC + O=[C]OCOC(F)(F)F	95.0
C-H	CC[CH]C(=O)OCOC(F)(F)F + hydrogen atom, [H]	94.1
C-O	CCCC([O])=O + [CH2]OC(F)(F)F	90.7
C-C	methyl radical, [CH3] + [CH2]CC(=O)OCOC(F)(F)F	90.0
C-C	ethyl radical, [CH2]C + [CH2]C(=O)OCOC(F)(F)F	85.8

**CCCC(=O)OCS**

bond	radicals formed	bond dissociation enthalpy (kcal/mol)
C-H	[CH2]CCC(=O)OCS + hydrogen atom, [H]	101.9
C-O	CCC[C]=O + [O]CS	99.6
C-H	C[CH]CC(=O)OCS + hydrogen atom, [H]	99.4
C-H	CCCC(=O)O[CH]S + hydrogen atom, [H]	96.8
C-C	[CH2]CC + O=[C]OCS	94.8
C-H	CC[CH]C(=O)OCS + hydrogen atom, [H]	94.1
C-C	methyl radical, [CH3] + [CH2]CC(=O)OCS	89.8
S-H	CCCC(=O)OC[S] + hydrogen atom, [H]	87.8
C-C	ethyl radical, [CH2]C + [CH2]C(=O)OCS	85.7
C-O	CCCC([O])=O + [CH2]S	83.2
C-S	[CH2]OC(=O)CCC + sulfanyl radical, [SH]	74.6